## Geometry (calculated, gas phase, Å, at the energy minimum)

23
C6H13BO2S
H -1.193 -1.721 -2.474
C 0.861 0.872 -0.460
O -1.060 -0.973 -3.055
C 0.839 -0.303 1.765
H 0.094 0.695 3.779
H -1.300 -0.266 1.807
H 1.632 -0.989 1.452
C -0.511 -0.921 1.424
H 0.281 1.734 1.425
S 1.096 -0.165 3.558
H 2.008 1.440 1.291
C -0.496 0.251 -0.823
H 0.066 -1.798 -0.448
H -1.663 -1.504 -0.293
O -0.461 1.281 -3.131
B -0.684 0.161 -2.388
H -0.609 1.124 -4.066
C 1.028 1.028 1.049
H 1.663 0.232 -0.843
H 0.971 1.837 -0.953
H -1.269 0.943 -0.459
H -0.617 -1.881 1.930
C -0.677 -1.077 -0.087

Structure: OB(O)[C@H]1CC[C@H](S)CC1

22
C6H11NO3S
H 2.599 -1.376 -0.251
C -1.302 1.115 1.838
H 1.643 -1.875 -2.466
H -0.920 -1.401 -1.548
S -2.094 1.268 0.204
H -1.890 1.500 2.668
C 0.686 0.113 1.004
C 0.753 -1.381 0.850
C -1.394 2.891 -0.137
H 1.148 -1.770 1.791
H 0.956 -0.394 -1.795
H -1.763 3.189 -1.116
O 1.416 0.914 0.474
H 1.729 -2.910 -0.266
N -0.198 0.551 2.030
O -1.394 0.303 -0.678
O -0.280 -2.052 -1.850
H -1.737 3.592 0.622
C 1.005 -1.477 -1.677
H -0.264 -1.765 0.760
C 1.609 -1.827 -0.325
H -0.310 2.794 -0.133

Structure: C[S@@](=O)/C=N\C(=O)CCCO

26
C8H13NO3S
C -1.331 2.058 0.141
N 0.202 -0.106 -0.936
C -0.490 -1.698 0.798
H 2.042 -2.032 -0.289
H -0.305 2.354 -0.085
C -0.116 0.173 -2.222
C 0.876 -1.538 1.456
H -1.262 -1.872 1.544
H 1.534 0.910 0.313
H -1.742 -0.681 -0.639
H 2.232 0.256 -1.168
H -0.472 -2.554 0.121
O -1.235 0.138 -2.690
C 1.535 0.048 -0.364
S -2.161 3.357 1.080
O 0.965 0.508 -2.965
H 0.611 0.675 -3.845
C -0.868 -0.470 -0.020
H 2.901 -1.031 0.879
O -1.570 0.578 2.018
H -2.129 2.685 2.238
H 0.828 -0.740 2.201
H 1.142 -2.452 1.984
H -1.837 1.916 -0.815
C 1.931 -1.200 0.410
C -1.279 0.720 0.855

Structure: O=C(CS)[C@@H]1CCCCN1C(=O)O